**Bond lengths and angles of O=C(/C=C\c1ccc(F)cc1)OCCO, calculated (isolated molecules, atoms numbered as in the SMILES, hydrogens last)**

{"bond": "O1=C2", "length_angstrom": 1.207}
{"bond": "C2-C3", "length_angstrom": 1.481}
{"bond": "C3=C4", "length_angstrom": 1.340}
{"bond": "C4-C5", "length_angstrom": 1.471}
{"bond": "C5:C6", "length_angstrom": 1.397}
{"bond": "C6:C7", "length_angstrom": 1.389}
{"bond": "C7:C8", "length_angstrom": 1.383}
{"bond": "C8-F9", "length_angstrom": 1.340}
{"bond": "C8:C10", "length_angstrom": 1.385}
{"bond": "C10:C11", "length_angstrom": 1.389}
{"bond": "C2-O12", "length_angstrom": 1.342}
{"bond": "O12-C13", "length_angstrom": 1.439}
{"bond": "C13-C14", "length_angstrom": 1.506}
{"bond": "C14-O15", "length_angstrom": 1.413}
{"bond": "C11:C5", "length_angstrom": 1.397}
{"bond": "C3-H16", "length_angstrom": 1.081}
{"bond": "C4-H17", "length_angstrom": 1.085}
{"bond": "C6-H18", "length_angstrom": 1.082}
{"bond": "C7-H19", "length_angstrom": 1.079}
{"bond": "C10-H20", "length_angstrom": 1.080}
{"bond": "C11-H21", "length_angstrom": 1.081}
{"bond": "C13-H22", "length_angstrom": 1.090}
{"bond": "C13-H23", "length_angstrom": 1.089}
{"bond": "C14-H24", "length_angstrom": 1.089}
{"bond": "C14-H25", "length_angstrom": 1.093}
{"bond": "O15-H26", "length_angstrom": 0.962}

{"angle": "O1-C2-C3", "value_degrees": 122.9}
{"angle": "O1-C2-O12", "value_degrees": 123.4}
{"angle": "C3-C2-O12", "value_degrees": 113.7}
{"angle": "C2-C3-C4", "value_degrees": 128.5}
{"angle": "C3-C4-C5", "value_degrees": 129.1}
{"angle": "C4-C5-C6", "value_degrees": 119.0}
{"angle": "C4-C5-C11", "value_degrees": 122.3}
{"angle": "C6-C5-C11", "value_degrees": 118.7}
{"angle": "C5-C6-C7", "value_degrees": 121.2}
{"angle": "C6-C7-C8", "value_degrees": 118.4}
{"angle": "C7-C8-F9", "value_degrees": 118.9}
{"angle": "C7-C8-C10", "value_degrees": 122.2}
{"angle": "F9-C8-C10", "value_degrees": 118.9}
{"angle": "C8-C10-C11", "value_degrees": 118.6}